**Geometry (calculated, gas phase, Å, at the energy minimum)**

CC[C@H]1C[C@@H](C(N)=O)CCO1, C8H15NO2:

Rotational constants (GHz): 2.237, 0.596, 0.529

26
CC[C@H]1C[C@@H](C(N)=O)CCO1
H -1.4962 -3.4298 0.0631
C 0.8129 1.2154 0.1506
C -1.7466 -1.5018 -0.8736
C -0.4883 0.6345 -0.4072
H 1.6322 0.9593 -0.5299
H 2.1603 2.9972 -1.1741
C -1.6984 -3.0212 -0.9241
H -2.6431 -3.4301 -1.2789
C 1.0481 -0.9193 1.4124
N 1.4946 3.4392 -0.5727
H -0.6633 0.9932 -1.4239
C 1.0905 0.5940 1.5173
H 1.8603 -1.2739 0.7625
C -0.4455 -0.8862 -0.4030
C 0.6970 2.7223 0.2641
H 1.4594 4.4409 -0.5251
H 0.3295 0.9388 2.2175
O -0.0740 3.2564 1.0382
O -0.1920 -1.3743 0.9063
H -0.9112 -3.3624 -1.5978
H -2.5403 -1.1702 -0.2010
H -1.9737 -1.0970 -1.8622
H -1.3177 0.9712 0.2179
H 2.0652 0.9104 1.8949
H 0.3732 -1.2228 -1.0603
H 1.1670 -1.3837 2.3890

O=N[C@H](Cl)Cc1ccncc1, C7H7ClN2O:

Rotational constants (GHz): 1.689, 0.683, 0.599

18
O=N[C@H](Cl)Cc1ccncc1
H 0.3057 -1.4516 1.6974
C -2.0653 -0.1221 -1.2977
C 1.1650 0.4803 1.8525
C 0.6346 -0.2900 -1.4314
C 0.8465 -0.7723 1.0369
H 1.7331 0.2089 2.7421
N -0.1272 1.0077 2.3981
C -1.3563 -0.4044 -0.1366
H 1.7090 -0.3421 -1.5380
O -0.3730 2.1524 2.1513
H -1.8832 -0.5544 0.7961
H 0.2898 0.1457 -3.5055
C 0.0318 -0.4919 -0.1945
H -3.1448 -0.0521 -1.2715
N -1.4937 0.0723 -2.4882
Cl 2.0996 1.6710 0.9537
H 1.7910 -1.2428 0.7708
C -0.1626 -0.0146 -2.5355

C=C[C@H](OC(=O)C[C@@H]1CO1)c1ccc(N)cc1, C13H15NO3:

Rotational constants (GHz): 0.741, 0.237, 0.200

32
C=C[C@H](OC(=O)C[C@@H]1CO1)c1ccc(N)cc1
C -0.8057 0.5598 1.9853
H 1.5303 0.9786 -2.2658
C -0.1896 1.0578 3.1252
H 2.1801 0.3189 5.2486
O -1.2519 1.2815 -1.1503
H -0.9415 0.9680 -5.0423
C 0.8448 -1.1706 1.8414
N 1.6162 0.9791 4.7404
C -0.6586 1.9509 -4.6857
H 1.0295 1.5151 5.3572
H 0.0036 -3.0253 -1.6661
H 2.3615 -1.1567 3.3558
C -0.5789 -3.3951 -0.8357
H -0.5926 1.9319 3.6203
H 0.6034 -0.0205 -3.3652
C -1.0971 -2.5695 0.0699
H -0.7332 -4.4610 -0.7575
H 1.2483 -2.0447 1.3473
C -0.4093 0.5282 -1.5685
H 0.0334 2.9735 -2.8809
H -1.6719 -2.9622 0.9003
C 0.5372 0.8379 -2.6980
O 0.7470 2.2236 -4.7299
C -0.3006 -0.5604 1.3306
O -0.1790 -0.7006 -1.0815
C 1.4704 -0.6750 2.9743
C 0.9573 0.4459 3.6332
H -1.2923 2.7711 -4.9942
H -1.6819 1.0551 1.5892
C -0.9580 -1.0793 0.0781
C 0.1200 2.0615 -3.4576
H -1.9413 -0.6174 -0.0179

O=C(NNc1ccccc1)Nc1cccc2c1CC2, C15H15N3O:

Rotational constants (GHz): 0.666, 0.205, 0.179

34
O=C(NNc1ccccc1)Nc1cccc2c1CC2
H -0.6088 -4.2769 1.9113
H -0.6406 2.5700 0.1489
O -1.5528 1.1866 -2.4615
C -0.3248 -4.1524 0.8679
C -0.6098 -2.3998 -0.2736
H 2.4937 1.7804 -1.4989
H 0.1040 -5.0823 0.4985
H -4.0686 -2.7079 -1.8264
H 0.2394 2.7491 -2.1352
N 0.5668 1.8069 -1.9642
C -1.3801 -3.5216 -0.0235
C -3.0891 -2.6456 -1.3723
C 0.2744 2.8000 0.6764
H 0.7068 -0.2842 -0.8524
H 3.5313 3.6255 2.5860
N -0.2031 -0.2590 -1.2851
C 0.5501 -2.8754 0.5820
H -2.7156 -0.7273 -2.2682
H 1.4789 -3.0774 0.0492
C -2.3233 -1.5056 -1.6353
C -2.6452 -3.6905 -0.5584
H -3.2623 -4.5579 -0.3731
H 1.3407 4.3166 3.5225
H -0.7353 3.7819 2.2846
H 3.6362 2.4130 0.4435
C 1.3879 3.7833 2.5848
C 2.6796 2.7133 0.8523
C 0.2249 3.4838 1.8884
N 1.6016 1.6694 -1.0420
C 1.5070 2.4136 0.1572
C -1.0458 -1.3572 -1.0788
H 0.7656 -2.2699 1.4618
C 2.6169 3.3937 2.0587
C -0.5007 0.9037 -1.9252

C1CNOC1, C3H7NO:

Rotational constants (GHz): 7.405, 7.297, 4.177

12
C1CNOC1
H 0.7558 1.3269 -0.9873
H -1.6356 -1.5833 -0.0935
C -1.0301 0.3796 -0.1669
N -0.8426 -1.0514 -0.4362
H 0.5234 1.6045 0.7403
H -1.5775 0.8310 -0.9908
H 1.7541 -0.7461 -0.6401
H 1.8333 -0.3704 1.1008
H -1.5656 0.5529 0.7692
C 1.1825 -0.4270 0.2329
O 0.1860 -1.3920 0.5301
C 0.4163 0.8754 -0.0585